Geometry of CCOc1cccc(/C=N/O)c1, C9H11NO2 (computed, gas phase, Å, at the energy minimum):

Rotational constants (GHz): 1.296, 0.543, 0.384

23
CCOc1cccc(/C=N/O)c1
H -4.10 0.92 0.99
H -0.20 -0.14 -1.13
N 1.81 -0.32 -2.64
H 3.54 -0.11 -1.56
H 2.44 0.44 3.01
H -4.06 -0.84 1.18
C 2.50 0.17 0.88
C -2.43 -0.04 0.03
C 1.86 0.31 2.11
C 0.35 -0.02 -0.21
H 2.11 -0.55 -4.46
H -2.23 0.77 -0.67
C 0.48 0.29 2.18
H -4.53 -0.13 -0.37
H -0.04 0.40 3.12
C 2.45 -0.15 -1.55
O -1.62 0.12 1.19
H -2.19 -0.99 -0.46
C -3.87 -0.02 0.49
C -0.28 0.13 1.02
O 2.70 -0.43 -3.72
H 3.58 0.18 0.83
C 1.75 0.00 -0.27